**Reaction enthalpies from bond strengths, calculated (gas phase, 298.15 K, bond dissociation enthalpies in kcal/mol, ±0.5 kcal/mol)**

CCC1C(=O)OCC1N(C)C + hydrogen peroxide, OO → CN(C)C1COC(=O)C1CCO + water, O
Broken: C-H in CCC1C(=O)OCC1N(C)C 101.4, O-O in hydrogen peroxide, OO 50.1
Formed: C-O in CN(C)C1COC(=O)C1CCO 97.1, H-O in water, O 118.6
ΔH = 151.5 - 215.7 = -64.2 kcal/mol

CCC1COC(=O)C1N + chloromethane, CCl → CC1COC(=O)C1N + chloroethane, CCCl
Broken: C-C in CCC1COC(=O)C1N 89.5, C-Cl in chloromethane, CCl 83.6
Formed: C-C in CC1COC(=O)C1N 90.5, C-Cl in chloroethane, CCCl 84.7
ΔH = 173.1 - 175.2 = -2.1 kcal/mol